Reaction enthalpies from bond strengths, calculated (isolated molecules, 298.15 K, bond dissociation enthalpies in kJ/mol, ±3 kJ/mol)

NC1CCN(c2ccccc2)C(=O)C1 + bromine (BrBr) -> NC1CCN(Br)C(=O)C1 + bromobenzene (Brc1ccccc1)
Broken: N-C in NC1CCN(c2ccccc2)C(=O)C1 435.4, Br-Br in bromine (BrBr) 192.5
Formed: N-Br in NC1CCN(Br)C(=O)C1 224.7, C-Br in bromobenzene (Brc1ccccc1) 343.3
ΔH = 627.9 - 568.0 = 59.9 kJ/mol

O=C(NCC(F)(F)F)NCC(F)(F)F + hydrogen ([H][H]) -> NCC(F)(F)F + O=CNCC(F)(F)F
Broken: N-C in O=C(NCC(F)(F)F)NCC(F)(F)F 402.5, H-H in hydrogen ([H][H]) 435.4
Formed: N-H in NCC(F)(F)F 432.0, C-H in O=CNCC(F)(F)F 398.2
ΔH = 837.9 - 830.2 = 7.7 kJ/mol